Reaction enthalpies from bond strengths (calculated, gas phase, 298.15 K, bond dissociation enthalpies in kcal/mol, ±0.5 kcal/mol):

CCC=CCCO + CCl (chloromethane) → CC (ethane) + OCCC=CCCl
Broken: C-C in CCC=CCCO 75.4, C-Cl in CCl (chloromethane) 83.6
Formed: C-C in CC (ethane) 90.0, C-Cl in OCCC=CCCl 70.1
ΔH = 159.0 - 160.1 = -1.1 kcal/mol